Conformers (calculated, gas phase, atoms numbered as in the SMILES, hydrogens last, machine-learned potential, ±0.4 kJ/mol):

**O=Cc1cncc(CO)c1**

| conformer | shape | relative energy (kJ/mol) |
| --- | --- | --- |
| 1 | O1-C2-C3-C4 179°; C6-C7-C8-O9 -52°; C7-C8-O9-H16 -61° | 0.00 |
| 2 | O1-C2-C3-C4 0°; C6-C7-C8-O9 -133°; C7-C8-O9-H16 62° | 1.47 |
| 3 | O1-C2-C3-C4 -180°; C6-C7-C8-O9 -176°; C7-C8-O9-H16 -180° | 1.79 |
| 4 | O1-C2-C3-C4 180°; C6-C7-C8-O9 27°; C7-C8-O9-H16 -177° | 2.31 |
| 5 | O1-C2-C3-C4 0°; C6-C7-C8-O9 -168°; C7-C8-O9-H16 -179° | 2.90 |

17
O=Cc1cncc(CO)c1 conformer 1, 0.00 kJ/mol
O -2.057 -2.631 1.101
C -1.040 -2.211 1.604
C -0.223 -1.127 1.023
C 0.916 -0.686 1.683
N 1.701 0.297 1.229
C 1.347 0.862 0.077
C 0.222 0.495 -0.675
C -0.086 1.204 -1.966
O -0.124 2.613 -1.816
C -0.576 -0.520 -0.183
H -0.663 -2.630 2.552
H 1.210 -1.140 2.622
H 1.984 1.663 -0.279
H -1.023 0.821 -2.377
H 0.698 1.015 -2.696
H -0.822 2.830 -1.194
H -1.464 -0.853 -0.704

17
O=Cc1cncc(CO)c1 conformer 2, 1.47 kJ/mol
O 0.410 3.337 1.908
C -0.254 2.534 1.295
C 0.248 1.224 0.829
C 1.563 0.826 1.088
N 2.067 -0.333 0.678
C 1.249 -1.142 -0.010
C -0.077 -0.856 -0.310
C -0.933 -1.824 -1.079
O -1.654 -1.199 -2.128
C -0.582 0.368 0.122
H -1.307 2.747 1.041
H 2.218 1.484 1.644
H 1.685 -2.077 -0.343
H -0.315 -2.644 -1.453
H -1.692 -2.255 -0.428
H -1.021 -0.835 -2.750
H -1.604 0.647 -0.103

17
O=Cc1cncc(CO)c1 conformer 3, 1.79 kJ/mol
O 0.348 -2.796 -1.991
C -0.583 -2.025 -1.975
C -0.670 -0.848 -1.087
C -1.789 -0.028 -1.147
N -1.950 1.058 -0.385
C -0.964 1.340 0.463
C 0.205 0.584 0.606
C 1.243 1.010 1.604
O 2.362 0.154 1.494
C 0.353 -0.537 -0.190
H -1.445 -2.166 -2.650
H -2.592 -0.253 -1.839
H -1.106 2.226 1.072
H 1.523 2.049 1.406
H 0.814 0.965 2.610
H 3.016 0.428 2.138
H 1.232 -1.160 -0.129

17
O=Cc1cncc(CO)c1 conformer 4, 2.31 kJ/mol
O -0.763 -3.257 -1.280
C -1.430 -2.250 -1.357
C -1.019 -0.944 -0.808
C -1.849 0.162 -0.947
N -1.552 1.372 -0.469
C -0.387 1.502 0.168
C 0.526 0.458 0.359
C 1.836 0.689 1.056
O 1.696 1.786 1.941
C 0.193 -0.790 -0.138
H -2.413 -2.260 -1.859
H -2.797 0.068 -1.464
H -0.161 2.482 0.562
H 2.610 0.895 0.309
H 2.121 -0.219 1.592
H 2.547 1.956 2.348
H 0.842 -1.648 -0.015

**CS[C@H]1CNC[C@H]2[C@H]1OC[C@@H]2[Si](C)(C)C**

| conformer | shape | relative energy (kJ/mol) |
| --- | --- | --- |
| 1 | C1-S2-C3-C4 160°; C10-C11-Si12-C13 52°; S2 on C3 axial; C11 on C7 equatorial; O9 on C8 equatorial | 0.00 |
| 2 | C1-S2-C3-C4 76°; C10-C11-Si12-C13 -69°; S2 on C3 axial; C11 on C7 equatorial; O9 on C8 equatorial | 4.08 |
| 3 | C1-S2-C3-C4 -17°; C10-C11-Si12-C13 52°; S2 on C3 axial; C11 on C7 equatorial; O9 on C8 equatorial | 19.22 |
| 4 | C1-S2-C3-C4 161°; C10-C11-Si12-C13 172° | 19.64 |
| 5 | C1-S2-C3-C4 161°; C10-C11-Si12-C13 53° | 20.07 |

**CS[C@H]1CNC[C@H]2[C@@H]1OC[C@H]2[Si](C)(C)C**

| conformer | shape | relative energy (kJ/mol) |
| --- | --- | --- |
| 1 | C1-S2-C3-C4 -88°; C10-C11-Si12-C13 -67°; S2 on C3 axial; C11 on C7 equatorial; O9 on C8 axial | 0.00 |
| 2 | C1-S2-C3-C4 78°; C10-C11-Si12-C13 -177°; S2 on C3 equatorial; C11 on C7 axial; O9 on C8 equatorial | 3.33 |
| 3 | C1-S2-C3-C4 180°; C10-C11-Si12-C13 49° | 4.28 |
| 4 | C1-S2-C3-C4 156°; C10-C11-Si12-C13 58° | 7.81 |
| 5 | C1-S2-C3-C4 74°; C10-C11-Si12-C13 170° | 8.73 |

**CS[C@H]1CNC[C@H]2[C@@H]1OC[C@@H]2[Si](C)(C)C**

| conformer | shape | relative energy (kJ/mol) |
| --- | --- | --- |
| 1 | C1-S2-C3-C4 75°; C10-C11-Si12-C13 -63°; S2 on C3 axial; C11 on C7 equatorial; O9 on C8 axial | 0.00 |
| 2 | C1-S2-C3-C4 162°; C10-C11-Si12-C13 -64°; S2 on C3 axial; C11 on C7 equatorial; O9 on C8 axial | 1.21 |
| 3 | C1-S2-C3-C4 162°; C10-C11-Si12-C13 169°; S2 on C3 equatorial; C11 on C7 axial; O9 on C8 equatorial | 4.77 |
| 4 | C1-S2-C3-C4 -68°; C10-C11-Si12-C13 -55°; S2 on C3 equatorial; C11 on C7 axial; O9 on C8 equatorial | 8.52 |
| 5 | C1-S2-C3-C4 -60°; C10-C11-Si12-C13 52°; S2 on C3 equatorial; C11 on C7 axial; O9 on C8 equatorial | 11.36 |

**O=C(O)c1ccnc(B(O)O)n1**

| conformer | shape | relative energy (kJ/mol) |
| --- | --- | --- |
| 1 | O1-C2-O3-H13 0°; O1-C2-C4-C5 0°; N7-C8-B9-O10 180°; C8-B9-O10-H16 0°; C8-B9-O11-H17 180°; hydrogen bond O10-H···N12 2.23 Å | 0.00 |
| 2 | O1-C2-O3-H13 180°; O1-C2-C4-C5 0°; N7-C8-B9-O10 1°; C8-B9-O10-H16 180°; C8-B9-O11-H17 180°; hydrogen bond O3-H···N12 1.98 Å | 13.69 |
| 3 | O1-C2-O3-H13 0°; O1-C2-C4-C5 -180°; N7-C8-B9-O10 -177°; C8-B9-O10-H16 -180°; C8-B9-O11-H17 -180° | 38.50 |

17
O=C(O)c1ccnc(B(O)O)n1 conformer 1, 0.00 kJ/mol
O -1.508 -1.237 2.982
C -0.564 -0.843 2.347
O 0.673 -0.730 2.841
C -0.669 -0.428 0.910
C -1.902 -0.506 0.282
C -1.939 -0.112 -1.049
N -0.861 0.322 -1.700
C 0.286 0.366 -1.006
B 1.630 0.875 -1.679
O 2.753 0.899 -0.921
O 1.636 1.273 -2.969
N 0.423 0.003 0.282
H 0.618 -1.021 3.761
H -2.773 -0.855 0.814
H -2.862 -0.145 -1.613
H 2.550 0.581 -0.034
H 2.508 1.559 -3.249

17
O=C(O)c1ccnc(B(O)O)n1 conformer 2, 13.69 kJ/mol
O 1.253 -3.249 -1.514
C 1.064 -2.064 -1.526
O 1.412 -1.269 -2.535
C 0.404 -1.334 -0.385
C -0.022 -2.001 0.750
C -0.613 -1.212 1.727
N -0.768 0.106 1.591
C -0.325 0.663 0.454
B -0.497 2.228 0.264
O -1.074 2.920 1.277
O -0.048 2.752 -0.907
N 0.260 -0.020 -0.543
H 1.142 -0.368 -2.280
H 0.110 -3.067 0.849
H -0.975 -1.644 2.650
H -1.162 3.863 1.131
H -0.162 3.698 -1.003

17
O=C(O)c1ccnc(B(O)O)n1 conformer 3, 38.50 kJ/mol
O 1.322 2.633 -1.335
C 1.192 1.526 -1.773
O 1.615 1.162 -3.005
C 0.555 0.373 -1.051
C 0.452 -0.883 -1.632
C -0.155 -1.866 -0.862
N -0.614 -1.632 0.364
C -0.468 -0.380 0.838
B -1.011 -0.081 2.299
O -0.914 1.197 2.747
O -1.534 -1.124 2.994
N 0.102 0.634 0.173
H 2.008 1.953 -3.394
H 0.823 -1.080 -2.625
H -0.275 -2.873 -1.240
H -1.245 1.344 3.633
H -1.854 -0.904 3.869

**FC(F)(F)Oc1c(C(F)(F)F)c[nH]c1Br**

| conformer | shape | relative energy (kJ/mol) |
| --- | --- | --- |
| 1 | F1-C2-O5-C6 -59°; C2-O5-C6-C7 -93°; C6-C7-C8-F9 80° | 0.00 |
| 2 | F1-C2-O5-C6 177°; C2-O5-C6-C7 -98°; C6-C7-C8-F9 -48° | 0.22 |

17
FC(F)(F)Oc1c(C(F)(F)F)c[nH]c1Br conformer 1, 0.00 kJ/mol
F 1.323 -1.250 2.300
C 1.277 -1.778 1.079
F 0.103 -2.386 0.955
F 2.237 -2.672 0.966
O 1.477 -0.848 0.111
C 0.587 0.200 0.088
C -0.608 0.300 -0.677
C -1.237 -0.730 -1.544
F -1.947 -1.627 -0.851
F -0.327 -1.409 -2.246
F -2.081 -0.160 -2.415
C -1.108 1.562 -0.476
N -0.265 2.218 0.371
C 0.775 1.404 0.717
Br 2.152 1.982 1.807
H -1.988 2.029 -0.877
H -0.370 3.164 0.690

17
FC(F)(F)Oc1c(C(F)(F)F)c[nH]c1Br conformer 2, 0.22 kJ/mol
F -1.234 2.515 -2.265
C -0.704 2.048 -1.155
F -1.105 2.806 -0.137
F 0.618 2.152 -1.227
O -1.112 0.759 -1.025
C -0.602 0.066 0.047
C 0.508 -0.825 0.028
C 1.408 -1.147 -1.109
F 0.723 -1.434 -2.220
F 2.239 -0.145 -1.412
F 2.168 -2.211 -0.816
C 0.599 -1.380 1.279
N -0.407 -0.865 2.041
C -1.151 0.011 1.302
Br -2.649 0.840 2.004
H 1.296 -2.099 1.665
H -0.594 -1.091 3.001